**Proton affinities (calculated, isolated molecules, 298.15 K, ±2 kJ/mol)**

**Cc1ccnc(CO)c1C(=O)O**

ion formed,atom,proton affinity (kJ/mol)
Cc1cc[nH+]c(CO)c1C(=O)O,N,956.5
Cc1ccnc(CO)c1C(O)=[OH+],O,870.6

**C=Cc1cccc(CC(=O)O)c1**

ion formed,atom,proton affinity (kJ/mol)
C=Cc1cccc(CC(O)=[OH+])c1,O,834.5

**C1Nc2nn[nH]c21**

ion formed,atom,proton affinity (kJ/mol)
C1Nc2[nH+]n[nH]c21,N,908.2
C1[NH2+]c2nn[nH]c21,N,870.6
C1Nc2n[nH+][nH]c21,N,869.1